Conformers (calculated, gas phase, atoms numbered as in the SMILES, hydrogens last, machine-learned potential, ±0.004 eV)

C#C[C@@H]1CCCO[C@H](C#C)[C@@H]1C

conformer  shape                    energy above the lowest (eV)
1          differs in other angles  0.000
2          differs in other angles  0.051
3          differs in other angles  0.092
4          differs in other angles  0.129

NNc1cc(C(=O)O)c(OCNO)c(Br)n1

conformer  shape                                                                                                                            energy above the lowest (eV)
1          H17-N1-N2-C3 83°; N1-N2-C3-C4 168°; C4-C5-C6-O7 -153°; C5-C6-O8-H21 -178°; C5-C9-O10-C11 -113°; hydrogen bond O13-H···O7 1.96 Å  0.000
2          H17-N1-N2-C3 29°; N1-N2-C3-C4 -166°; C4-C5-C6-O7 -149°; C5-C6-O8-H21 -178°; C5-C9-O10-C11 -94°                                   0.012
3          H17-N1-N2-C3 83°; N1-N2-C3-C4 166°; C4-C5-C6-O7 -163°; C5-C6-O8-H21 -179°; C5-C9-O10-C11 105°; hydrogen bond O13-H···O7 1.95 Å   0.017
4          H17-N1-N2-C3 29°; N1-N2-C3-C4 -166°; C4-C5-C6-O7 61°; C5-C6-O8-H21 -177°; C5-C9-O10-C11 95°; hydrogen bond O13-H···O7 2.04 Å     0.024
5          H17-N1-N2-C3 -144°; N1-N2-C3-C4 22°; C4-C5-C6-O7 127°; C5-C6-O8-H21 178°; C5-C9-O10-C11 119°; hydrogen bond O13-H···O7 1.87 Å    0.046